Electron affinities of radicals (calculated, isolated molecules, 298.15 K, ±0.5 kcal/mol):

radical	anion	electron affinity (kcal/mol)
C1=N[N]C2=C1COCO2	c1n[n-]c2c1COCO2	63.1
[S]C1C=C1Br	[S-]C1C=C1Br	54.5
COCOC(=O)c1cccc([S])c1	COCOC(=O)c1cccc([S-])c1	60.9
COC(C)([O])c1ccncc1	COC(C)([O-])c1ccncc1	68.0